## Vibrations (calculated, gas phase, harmonic)

### O=CC(=O)C(=O)c1ccccc1, C9H6O3

Harmonic vibrations (cm^-1): 34, 39, 107, 133, 147, 164, 257, 317, 406, 414, 429, 501, 549, 621, 628, 697, 713, 739, 825, 864, 940, 956, 1000, 1001, 1017, 1018, 1048, 1106, 1177, 1187, 1205, 1327, 1344, 1359, 1367, 1486, 1530, 1630, 1648, 1723, 1758, 1773, 2982, 3188, 3198, 3204, 3212, 3216
Zero-point energy: 80.3 kcal/mol
Entropy at 298.15 K (vibrations below 60 cm^-1 counted as 60): 427.3 J/(mol K)
Rotational constants (GHz): 1.985, 0.590, 0.529

### O=CC(=O)C(=O)c1ccco1, C7H4O4

Harmonic vibrations (cm^-1): 36, 68, 100, 130, 155, 178, 252, 334, 460, 496, 532, 603, 633, 650, 780, 794, 861, 893, 905, 908, 963, 1004, 1047, 1111, 1191, 1237, 1267, 1359, 1372, 1439, 1505, 1603, 1720, 1758, 1775, 2981, 3267, 3278, 3292
Zero-point energy: 61.4 kcal/mol
Entropy at 298.15 K (vibrations below 60 cm^-1 counted as 60): 413.3 J/(mol K)
Rotational constants (GHz): 2.474, 0.722, 0.633

### O=CC(=O)Cl, C2HClO2

Harmonic vibrations (cm^-1): 104, 215, 448, 497, 588, 620, 992, 1115, 1365, 1786, 1805, 3007
Zero-point energy: 17.9 kcal/mol
Entropy at 298.15 K (vibrations below 60 cm^-1 counted as 60): 308.1 J/(mol K)
Rotational constants (GHz): 5.775, 3.861, 2.314